Conformers, computed (gas phase, atoms numbered as in the SMILES, hydrogens last, ±0.004 eV):

CS(=O)(=O)OCC(=O)O:

conformer: shape | ΔE (eV)
1: C1-S2-O5-C6 -115°; S2-O5-C6-C7 81°; O5-C6-C7-O8 -1°; C6-C7-O9-H15 180° | 0.000
2: C1-S2-O5-C6 -128°; S2-O5-C6-C7 78°; O5-C6-C7-O8 -171°; C6-C7-O9-H15 179° | 0.095
3: C1-S2-O5-C6 180°; S2-O5-C6-C7 180°; O5-C6-C7-O8 0°; C6-C7-O9-H15 -180° | 0.102
4: C1-S2-O5-C6 172°; S2-O5-C6-C7 98°; O5-C6-C7-O8 146°; C6-C7-O9-H15 -5°; hydrogen bond O9-H···O4 1.84 Å | 0.107

COC(=O)OCCc1ccc([C@@H](C)Nc2cc(O)co2)c2c1CC2:

1: C1-O2-C3-O4 1°; O2-C3-O5-C6 179°; C3-O5-C6-C7 -79°; O5-C6-C7-C8 -60°; C6-C7-C8-C9 -93° | 0.000
2: C1-O2-C3-O4 0°; O2-C3-O5-C6 179°; C3-O5-C6-C7 -82°; O5-C6-C7-C8 177°; C6-C7-C8-C9 100° | 0.079
3: C1-O2-C3-O4 0°; O2-C3-O5-C6 179°; C3-O5-C6-C7 -81°; O5-C6-C7-C8 178°; C6-C7-C8-C9 99° | 0.090
4: C1-O2-C3-O4 -1°; O2-C3-O5-C6 -179°; C3-O5-C6-C7 80°; O5-C6-C7-C8 62°; C6-C7-C8-C9 94° | 0.092
5: C1-O2-C3-O4 0°; O2-C3-O5-C6 -178°; C3-O5-C6-C7 82°; O5-C6-C7-C8 -178°; C6-C7-C8-C9 -101° | 0.127

CCO[C@@H](C)O[C@@H](C)O[C@@](C)(c1nnon1)n1nnc(F)n1:

1: C1-C2-O3-C4 -180°; C2-O3-C4-C5 -58°; O3-C4-O6-C7 71°; C4-O6-C7-C8 158°; O6-C7-O9-C10 132° | 0.000
2: C1-C2-O3-C4 176°; C2-O3-C4-C5 85°; O3-C4-O6-C7 65°; C4-O6-C7-C8 89°; O6-C7-O9-C10 61° | 0.048
3: C1-C2-O3-C4 -81°; C2-O3-C4-C5 166°; O3-C4-O6-C7 -63°; C4-O6-C7-C8 143°; O6-C7-O9-C10 -63° | 0.089
4: C1-C2-O3-C4 -86°; C2-O3-C4-C5 164°; O3-C4-O6-C7 -67°; C4-O6-C7-C8 88°; O6-C7-O9-C10 69° | 0.109
5: C1-C2-O3-C4 178°; C2-O3-C4-C5 160°; O3-C4-O6-C7 -37°; C4-O6-C7-C8 167°; O6-C7-O9-C10 130° | 0.116

CCO[C@@H](C)O[C@@H](C)O[C@](C)(c1nnon1)n1nnc(F)n1:

1: C1-C2-O3-C4 175°; C2-O3-C4-C5 86°; O3-C4-O6-C7 84°; C4-O6-C7-C8 -49°; O6-C7-O9-C10 84° | 0.000
2: C1-C2-O3-C4 108°; C2-O3-C4-C5 -55°; O3-C4-O6-C7 49°; C4-O6-C7-C8 48°; O6-C7-O9-C10 80° | 0.006
3: C1-C2-O3-C4 174°; C2-O3-C4-C5 81°; O3-C4-O6-C7 62°; C4-O6-C7-C8 87°; O6-C7-O9-C10 56° | 0.076
4: C1-C2-O3-C4 176°; C2-O3-C4-C5 164°; O3-C4-O6-C7 126°; C4-O6-C7-C8 69°; O6-C7-O9-C10 66° | 0.078
5: C1-C2-O3-C4 -171°; C2-O3-C4-C5 179°; O3-C4-O6-C7 138°; C4-O6-C7-C8 70°; O6-C7-O9-C10 108° | 0.118